**Computed tautomers (gas phase, 298.15 K, machine-learned potential, ±1.9 kJ/mol)**

tautomer A	tautomer B	ΔH (A to B) (kJ/mol)	ΔG (A to B) (kJ/mol)
Clc1ccc(-c2cc[nH]n2)cc1	Clc1ccc(-c2ccn[nH]2)cc1	5	5
FC(F)(F)Oc1cc(Br)[nH]n1	FC(F)(F)Oc1cc(Br)n[nH]1	8	7
FC(F)(F)Oc1ccn[nH]1	FC(F)(F)Oc1cc[nH]n1	-12	-11
FC(F)(F)c1cc(-c2cccs2)n[nH]1	FC(F)(F)c1cc(-c2cccs2)[nH]n1	-1	-1
FC(F)(F)c1cc(S)[nH]n1	FC(F)(F)c1cc(S)n[nH]1	6	5
FC(F)(F)C1=NN=C(S)C1	FC(F)(F)c1cc(S)n[nH]1	-74	-75
FC(F)(F)c1cc(=S)[nH][nH]1	FC(F)(F)c1cc(S)n[nH]1	-56	-59
FC(F)(F)C1=NNC(=S)C1	FC(F)(F)c1cc(S)n[nH]1	-36	-37
FC(F)(F)c1ccn[nH]1	FC(F)(F)c1cc[nH]n1	-6	-6
FC(F)(F)c1ccc(-c2ccn[nH]2)cc1	FC(F)(F)c1ccc(-c2cc[nH]n2)cc1	-7	-6
FC(F)(F)c1ccc(-c2cc[nH]n2)cc1	FC(F)(F)c1ccc(-c2ccn[nH]2)cc1	7	6